# Effects of one substituent, calculated (isolated molecules, 298.15 K, ±2 kJ/mol)

## Bond dissociation enthalpy

| substituent | molecule | product | bond dissociation enthalpy (kJ/mol) |
| --- | --- | --- | --- |
| acetyl | CC(=O)c1ccc(P(C)C)cc1 | CC(=O)c1[c]cc(P(C)C)cc1 + [H] | 465.9 |
| cyclopropyl | CP(C)c1ccc(C2CC2)cc1 | CP(C)c1c[c]c(C2CC2)cc1 + [H] | 468.2 |
| H | CP(C)c1ccccc1 (dimethylphosphinobenzene) | CP(C)c1c[c]ccc1 + [H] | 469.2 |
| 2-oxopropyl | CC(=O)Cc1ccc(P(C)C)cc1 | CC(=O)Cc1[c]cc(P(C)C)cc1 + [H] | 470.8 |
| cyano | CP(C)c1ccc(C#N)cc1 | CP(C)c1c[c]c(C#N)cc1 + [H] | 476.3 |
| nitro | CP(C)c1ccc([N+](=O)[O-])cc1 | CP(C)c1c[c]c([N+](=O)[O-])cc1 + [H] | 481.6 |

| substituent | molecule | product | bond dissociation enthalpy (kJ/mol) |
| --- | --- | --- | --- |
| 4-chlorophenyl | CC(Cl)CCc1ccc(Cl)cc1 | [CH2]C(C)Cl + [CH2]c1ccc(Cl)cc1 | 327.0 |
| 4-(trifluoromethyl)phenyl | CC(Cl)CCc1ccc(C(F)(F)F)cc1 | [CH2]C(C)Cl + [CH2]c1ccc(C(F)(F)F)cc1 | 328.3 |
| methylthio | CSCCC(C)Cl | [CH2]SC + [CH2]C(C)Cl | 343.4 |
| hydroxy | CC(Cl)CCO | [CH2]C(C)Cl + [CH2]O | 364.5 |
| 2-oxopropyl | CC(=O)CCCC(C)Cl | [CH2]CC(C)=O + [CH2]C(C)Cl | 375.4 |
| benzyl | CC(Cl)CCCc1ccccc1 | [CH2]C(C)Cl + [CH2]Cc1ccccc1 | 377.0 |
| fluoro | CC(Cl)CCF | [CH2]C(C)Cl + [CH2]F | 385.4 |
| trifluoromethyl | CC(Cl)CCC(F)(F)F | [CH2]C(C)Cl + [CH2]C(F)(F)F | 388.5 |

## Proton affinity

| substituent | molecule | product | proton affinity (kJ/mol) |
| --- | --- | --- | --- |
| carbamoyl | N=C(CC(N)=O)C(N)=O | NC(=O)CC(=[NH2+])C(N)=O | 914.3 |
| bromo | N=C(Br)CC(N)=O | NC(=O)CC(=[NH2+])Br | 914.7 |
| cyanomethyl | N#CCC(=N)CC(N)=O | N#CCC(=[NH2+])CC(N)=O | 923.4 |
| H | N=CCC(N)=O | NC(=O)CC=[NH2+] | 936.5 |
| mercapto | N=C(S)CC(N)=O | NC(=O)CC(=[NH2+])S | 942.3 |
| chloromethyl | N=C(CCl)CC(N)=O | NC(=O)CC(=[NH2+])CCl | 943.1 |
| hydroxymethyl | N=C(CO)CC(N)=O | NC(=O)CC(=[NH2+])CO | 965.8 |
| isopropenyl | C=C(C)C(=N)CC(N)=O | C=C(C)C(=[NH2+])CC(N)=O | 973.2 |